**Bonds broken and formed (calculated, isolated molecules, 298.15 K, bond dissociation enthalpies in kcal/mol, ±0.5 kcal/mol)**

CSC1(CO)CC1 + ammonia (N) -> CSN + hydroxymethylcyclopropane (OCC1CC1)
Broken: S-C in CSC1(CO)CC1 83.2, N-H in ammonia (N) 107.2
Formed: S-N in CSN 67.1, C-H in hydroxymethylcyclopropane (OCC1CC1) 107.4
ΔH = 190.4 - 174.5 = 15.9 kcal/mol

CCCC=CCC1CC1 + hydrogen peroxide (OO) -> CCCC=CCO + hydroxycyclopropane (OC1CC1)
Broken: C-C in CCCC=CCC1CC1 83.8, O-O in hydrogen peroxide (OO) 50.1
Formed: C-O in CCCC=CCO 79.4, C-O in hydroxycyclopropane (OC1CC1) 102.7
ΔH = 133.9 - 182.1 = -48.2 kcal/mol

CC(C)c1cc(F)no1 + chlorine (ClCl) -> Fc1cc(Cl)on1 + CC(C)Cl
Broken: C-C in CC(C)c1cc(F)no1 110.8, Cl-Cl in chlorine (ClCl) 57.8
Formed: C-Cl in Fc1cc(Cl)on1 99.5, C-Cl in CC(C)Cl 85.3
ΔH = 168.6 - 184.8 = -16.2 kcal/mol